Computed binding of pairs of molecules (isolated molecules, best geometry found, against the relaxed molecules far apart, ±0.4 kJ/mol):

{"pair": "C=CC(=C)C with CBr", "binding_energy_kj_per_mol": 13, "closest_contact": "C···H 2.73 Å"}